Reaction thermochemistry (calculated, gas phase, 298.15 K, machine-learned potential, ±0.5 kcal/mol):

reaction	type	heat of reaction (kcal/mol)
NC1CC(O)OCS1 ⇌ NC1CC(=O)OCS1 + [H][H]	loss of hydrogen from the alcohol	10.1
NC1CC(O)OCS1 + ClCl ⇌ NC1(Cl)CC(O)OCS1 + Cl	chlorination of a saturated carbon	-31.6
NC1CC(O)OCS1 ⇌ NC1C=COCS1 + O	loss of water	14.4
NC1CC(O)OCS1 + OO ⇌ NC1CC(O)OCS1=O + O	oxidation of the sulfur atom with hydrogen peroxide	-50.5
NC1CC(O)OCS1 + ClCl ⇌ NC1SCOC(O)C1Cl + Cl	chlorination of a saturated carbon	-27.6
NC1CC(OCC2CCCCN2)NN1 + ClCl ⇌ NC1CC(Cl)(OCC2CCCCN2)NN1 + Cl	chlorination of a saturated carbon	-31.9
NC1CC(OCC2CCCCN2)NN1 + C ⇌ CC1CCCCN1 + COC1CC(N)NN1	exchange of groups with methane	4.1
NC1CC1CCO ⇌ C=CC1CC1N + O	loss of water	8.6
NC1CC1CCO + [H][H] ⇌ CC(CN)CCO	opening of the three-membered ring with hydrogen	-36.8
NC1CC1CCO ⇌ NC1CC1CC=O + [H][H]	loss of hydrogen from the alcohol	16.6
NC1CC1CCO + C ⇌ CCC1CC1N + CO	exchange of groups with methane	6.5
NC1CC1CCO + ClCl ⇌ NC1CC1CC(O)Cl + Cl	chlorination of a saturated carbon	-35.3
NC1CC1CCO + ClCl ⇌ NC1(Cl)CC1CCO + Cl	chlorination of a saturated carbon	-33.6
NC1CC1CCO + [H][H] ⇌ NCCCCCO	opening of the three-membered ring with hydrogen	-33.7
NC1CC1CCO + C ⇌ CC1CC1N + CCO	exchange of groups with methane	3.7
NC1CC2NCOC12 + [H][H] ⇌ NCCC1COCN1	opening of the four-membered ring with hydrogen	-28.3
NC1CC2NCOC12 + ClCl ⇌ NC1CC2NC(Cl)OC12 + Cl	chlorination of a saturated carbon	-35.5
NC1CC2NCOC12 + ClCl ⇌ NC1CC2NCOC12Cl + Cl	chlorination of a saturated carbon	-35.5
NC1CC2NCOC12 + [H][H] ⇌ CC(N)C1CNCO1	opening of the four-membered ring with hydrogen	-32.3